# Calculated geometry and vibrations of C=C[C@@H](CN)N/C=C\CCl, C7H13ClN2 (gas phase, Å, at the energy minimum)

23
C=C[C@@H](CN)N/C=C\CCl C7H13ClN2
C 1.780 1.975 -1.805
Cl -1.338 -1.035 3.665
H -2.387 -0.821 1.578
C -0.541 1.092 1.041
C 0.554 0.013 -0.863
H -1.799 2.055 2.403
H 0.225 -3.286 -1.047
H -0.076 2.019 0.730
N 0.014 -0.036 0.485
H -3.208 0.116 2.833
H -0.209 0.329 -1.589
N -0.106 -2.333 -1.075
C -2.246 -0.108 2.388
H 1.439 -1.377 -2.229
C 1.708 0.965 -0.940
C 1.007 -1.398 -1.225
H -0.460 -0.910 0.666
H 0.973 2.176 -2.497
H 2.513 0.782 -0.237
H 2.642 2.625 -1.844
H 1.791 -1.692 -0.526
H -0.740 -2.263 -1.860
C -1.535 1.112 1.948

Frequencies (harmonic, cm-1): 31, 38, 72, 75, 122, 163, 214, 232, 258, 291, 341, 398, 488, 493, 522, 627, 653, 699, 728, 759, 833, 898, 944, 948, 954, 978, 1015, 1025, 1030, 1085, 1123, 1163, 1197, 1220, 1232, 1278, 1305, 1311, 1314, 1342, 1366, 1413, 1425, 1462, 1500, 1506, 1507, 1660, 1694, 1700, 2953, 3021, 3082, 3088, 3143, 3155, 3156, 3178, 3212, 3238, 3515, 3552, 3604
Zero-point energy: 123.7 kcal/mol
Entropy at 298.15 K (vibrations below 60 cm^-1 counted as 60): 456.6 J/(mol K)
Rotational constants (GHz): 1.648, 0.546, 0.451